**Conformers, computed (gas phase, atoms numbered as in the SMILES, hydrogens last, machine-learned potential, ±0.4 kJ/mol)**

C(#CC1CCC1)/N=N/[C@@H]1CC[C@H]2CCCC[C@H]2CC1:

| conformer | shape | relative energy (kJ/mol) |
| --- | --- | --- |
| 1 | N7-N8-C9-C10 -113°; C11 on C12 axial; C18 on C17 equatorial | 0.00 |
| 2 | N7-N8-C9-C10 -116°; C11 on C12 axial; C18 on C17 equatorial | 0.36 |
| 3 | N7-N8-C9-C10 109°; C11 on C12 axial; C18 on C17 equatorial | 5.12 |
| 4 | N7-N8-C9-C10 -119° | 17.76 |
| 5 | N7-N8-C9-C10 -116° | 17.94 |

C(#CC1CCC1)/N=N/[C@H]1CC[C@H]2CCCC[C@H]2CC1:

| conformer | shape | relative energy (kJ/mol) |
| --- | --- | --- |
| 1 | N7-N8-C9-C10 109°; C11 on C12 axial; C18 on C17 equatorial | 0.00 |
| 2 | N7-N8-C9-C10 110°; C11 on C12 axial; C18 on C17 equatorial | 0.11 |
| 3 | N7-N8-C9-C10 109°; C11 on C12 axial; C18 on C17 equatorial | 0.50 |
| 4 | N7-N8-C9-C10 -108°; C11 on C12 axial; C18 on C17 equatorial | 6.85 |
| 5 | N7-N8-C9-C10 116° | 12.82 |

CSc1cccnc1SCF:

| conformer | shape | relative energy (kJ/mol) |
| --- | --- | --- |
| 1 | C1-S2-C3-C4 -103°; N7-C8-S9-C10 10°; C8-S9-C10-F11 82° | 0.00 |
| 2 | C1-S2-C3-C4 -102°; N7-C8-S9-C10 -1°; C8-S9-C10-F11 -83° | 1.78 |
| 3 | C1-S2-C3-C4 102°; N7-C8-S9-C10 -4°; C8-S9-C10-F11 -178° | 10.90 |

CC(=O)NC(N)=O:

| conformer | shape | relative energy (kJ/mol) |
| --- | --- | --- |
| 1 | C1-C2-N4-C5 178°; C2-N4-C5-N6 0°; N4-C5-N6-H12 1°; hydrogen bond N6-H···O3 1.92 Å | 0.00 |
| 2 | C1-C2-N4-C5 -3°; C2-N4-C5-N6 178°; N4-C5-N6-H12 -27° | 22.41 |

CS(=O)(=O)C(=O)CC(=O)CO:

| conformer | shape | relative energy (kJ/mol) |
| --- | --- | --- |
| 1 | C1-S2-C5-O6 18°; S2-C5-C7-C8 78°; C5-C7-C8-O9 58°; C7-C8-C10-O11 21°; C8-C10-O11-H19 68°; hydrogen bond O11-H···O4 2.05 Å | 0.00 |
| 2 | C1-S2-C5-O6 -22°; S2-C5-C7-C8 -79°; C5-C7-C8-O9 -40°; C7-C8-C10-O11 174°; C8-C10-O11-H19 8°; hydrogen bond O11-H···O9 2.08 Å | 2.05 |
| 3 | C1-S2-C5-O6 -28°; S2-C5-C7-C8 -123°; C5-C7-C8-O9 -132°; C7-C8-C10-O11 -16°; C8-C10-O11-H19 80°; hydrogen bond O11-H···O4 2.02 Å | 2.53 |
| 4 | C1-S2-C5-O6 45°; S2-C5-C7-C8 71°; C5-C7-C8-O9 31°; C7-C8-C10-O11 -173°; C8-C10-O11-H19 -10°; hydrogen bond O11-H···O9 2.09 Å | 2.97 |

CC(=O)C/C=C/C(=O)CCCl:

| conformer | shape | relative energy (kJ/mol) |
| --- | --- | --- |
| 1 | C1-C2-C4-C5 -174°; C2-C4-C5-C6 127°; C5-C6-C7-O8 179°; C6-C7-C9-C10 178°; C7-C9-C10-Cl11 179° | 0.00 |
| 2 | C1-C2-C4-C5 -119°; C2-C4-C5-C6 123°; C5-C6-C7-O8 179°; C6-C7-C9-C10 -179°; C7-C9-C10-Cl11 180° | 2.73 |
| 3 | C1-C2-C4-C5 -165°; C2-C4-C5-C6 135°; C5-C6-C7-O8 -176°; C6-C7-C9-C10 161°; C7-C9-C10-Cl11 -74° | 3.37 |
| 4 | C1-C2-C4-C5 -175°; C2-C4-C5-C6 131°; C5-C6-C7-O8 -171°; C6-C7-C9-C10 -119°; C7-C9-C10-Cl11 69° | 3.54 |
| 5 | C1-C2-C4-C5 -82°; C2-C4-C5-C6 116°; C5-C6-C7-O8 3°; C6-C7-C9-C10 178°; C7-C9-C10-Cl11 -180° | 5.33 |